Bonds broken and formed (calculated, gas phase, 298.15 K, bond dissociation enthalpies in kJ/mol, machine-learned potential, ±1.9 kJ/mol):

C=CCCC(=N)O + F → N=C(O)CCF + C=C; broken C-C in C=CCCC(=N)O 418.5, F-H in F 570.3; formed C-F in N=C(O)CCF 469.2, C-H in C=C 462.1; ΔH 988.8 - 931.3 = 57.5 kJ/mol

NC=CS + BrBr → NBr + SC=CBr; broken N-C in NC=CS 436.7, Br-Br in BrBr 192.5; formed N-Br in NBr 217.8, C-Br in SC=CBr 341.5; ΔH 629.2 - 559.3 = 69.9 kJ/mol

NCCCCC(F)(F)F + Cl → FC(F)(F)CCCl + CCN; broken C-C in NCCCCC(F)(F)F 377.5, Cl-H in Cl 431.1; formed C-Cl in FC(F)(F)CCCl 350.2, C-H in CCN 425.7; ΔH 808.6 - 775.9 = 32.7 kJ/mol

COC(O)(S)CCN + [H][H] → CO + NCCC(O)S; broken O-C in COC(O)(S)CCN 362.0, H-H in [H][H] 435.4; formed O-H in CO 438.1, C-H in NCCC(O)S 381.6; ΔH 797.4 - 819.7 = -22.3 kJ/mol